Dissociation curves (computed, isolated molecules, molecules kept rigid in the shapes that they have in contact, zero with the same shapes far apart, ±0.004 eV):

CC(=S)CCO and bromomethane, CBr, H···Br:

distance (Å)  interaction energy (eV)
2.22          -0.125
2.42          -0.223
2.62          -0.245
2.82          -0.233
3.02          -0.207
3.32          -0.163
3.62          -0.125
4.12          -0.080
4.62          -0.053
5.62          -0.025
6.62          -0.015
8.62          -0.006

CC(=O)OCS and ethane, CC, C···C:

distance (Å)  interaction energy (eV)
3.09          -0.036
3.29          -0.088
3.49          -0.099
3.69          -0.093
3.89          -0.080
4.19          -0.060
4.49          -0.043
4.99          -0.024
5.49          -0.014
6.49          -0.005
7.49          -0.003
9.49          -0.001

S=CCS and acetaldehyde, CC=O, S···C:

distance (Å)  interaction energy (eV)
3.02          -0.158
3.22          -0.209
3.42          -0.222
3.62          -0.213
3.82          -0.193
4.12          -0.156
4.42          -0.122
4.92          -0.076
5.42          -0.047
6.42          -0.020
7.42          -0.009
9.42          -0.003